# Deprotonation enthalpy by substituent (computed, gas phase, 298.15 K, machine-learned potential, ±0.02 eV)

| substituent | molecule | product | deprotonation enthalpy (eV) |
| --- | --- | --- | --- |
| formyl | O=CC(C=O)Cc1ccco1 | O=C[C-](C=O)Cc1ccco1 | 14.313 |
| 2-furyl | O=CC(Cc1ccco1)c1ccco1 | O=C[C-](Cc1ccco1)c1ccco1 | 14.899 |
| methylthio | CSC(C=O)Cc1ccco1 | CS[C-](C=O)Cc1ccco1 | 15.122 |
| isopropyl | CC(C)C(C=O)Cc1ccco1 | CC(C)[C-](C=O)Cc1ccco1 | 15.583 |
| H | O=CCCc1ccco1 | O=C[CH-]Cc1ccco1 | 15.607 |